Calculated bond lengths and angles (isolated molecules, atoms numbered as in the SMILES, hydrogens last)

**C=Cn1cc(NC(=O)N[C@H](C)[C@H](N)c2nn[nH]n2)nn1**

bond: length (Å)
C1=C2: 1.328
C2-N3: 1.409
N3:C4: 1.361
C4:C5: 1.370
C5-N6: 1.387
N6-C7: 1.381
C7=O8: 1.219
C7-N9: 1.370
N9-C10: 1.455
C10-C11: 1.520
C10-C12: 1.545
C12-N13: 1.452
C12-C14: 1.505
C14:N15: 1.352
N15:N16: 1.313
N16:N17: 1.313
N17:N18: 1.321
C5:N19: 1.360
N19:N20: 1.309
N20:N3: 1.335
N18:C14: 1.328
C1-H21: 1.078
C1-H22: 1.078
C2-H23: 1.079
C4-H24: 1.072
N6-H25: 1.010
N9-H26: 1.006
C10-H27: 1.090
C11-H28: 1.088
C11-H29: 1.089
C11-H30: 1.088
C12-H31: 1.092
N13-H32: 1.013
N13-H33: 1.011
N17-H34: 1.011

angle: value (degrees)
C1-C2-N3: 123.8
C2-N3-C4: 126.5
C2-N3-N20: 121.9
C4-N3-N20: 111.6
N3-C4-C5: 103.4
C4-C5-N6: 131.8
C4-C5-N19: 109.1
N6-C5-N19: 119.2
C5-N6-C7: 120.6
N6-C7-O8: 122.2
N6-C7-N9: 115.8
O8-C7-N9: 121.9
C7-N9-C10: 129.6
N9-C10-C11: 109.2

**CN(C)CC=C=CS(C)(=O)=O**

bond: length (Å)
C1-N2: 1.456
N2-C3: 1.452
N2-C4: 1.453
C4-C5: 1.503
C5=C6: 1.304
C6=C7: 1.307
C7-S8: 1.764
S8-C9: 1.766
S8=O10: 1.432
S8=O11: 1.432
C1-H12: 1.088
C1-H13: 1.087
C1-H14: 1.101
C3-H15: 1.088
C3-H16: 1.101
C3-H17: 1.089
C4-H18: 1.092
C4-H19: 1.101
C5-H20: 1.084
C7-H21: 1.081
C9-H22: 1.086
C9-H23: 1.088
C9-H24: 1.086

angle: value (degrees)
C1-N2-C3: 110.1
C1-N2-C4: 110.8
C3-N2-C4: 110.0
N2-C4-C5: 110.6
C4-C5-C6: 123.5
C5-C6-C7: 176.4
C6-C7-S8: 119.3
C7-S8-C9: 103.3
C7-S8-O10: 108.7
C7-S8-O11: 107.1
C9-S8-O10: 107.9
C9-S8-O11: 107.8
O10-S8-O11: 120.7

**COC(=O)C/C=C\c1cccc(C(C)=O)c1**

bond: length (Å)
C1-O2: 1.433
O2-C3: 1.339
C3=O4: 1.207
C3-C5: 1.509
C5-C6: 1.503
C6=C7: 1.340
C7-C8: 1.472
C8:C9: 1.398
C9:C10: 1.390
C10:C11: 1.387
C11:C12: 1.395
C12-C13: 1.498
C13-C14: 1.505
C13=O15: 1.215
C12:C16: 1.394
C16:C8: 1.399
C1-H17: 1.087
C1-H18: 1.083
C1-H19: 1.086
C5-H20: 1.086
C5-H21: 1.090
C6-H22: 1.083
C7-H23: 1.084
C9-H24: 1.082
C10-H25: 1.081
C11-H26: 1.080
C14-H27: 1.090
C14-H28: 1.085
C14-H29: 1.089
C16-H30: 1.081

angle: value (degrees)
C1-O2-C3: 114.6
O2-C3-O4: 123.5
O2-C3-C5: 111.3
O4-C3-C5: 125.2
C3-C5-C6: 110.8
C5-C6-C7: 126.3
C6-C7-C8: 127.8
C7-C8-C9: 118.9
C7-C8-C16: 122.6
C9-C8-C16: 118.5
C8-C9-C10: 120.9
C9-C10-C11: 120.1
C10-C11-C12: 119.9
C11-C12-C13: 118.5

**C=CO[C@H](/C=C\Cc1ccccc1)CCO**

bond: length (Å)
C1=C2: 1.334
C2-O3: 1.356
O3-C4: 1.433
C4-C5: 1.499
C5=C6: 1.335
C6-C7: 1.499
C7-C8: 1.513
C8:C9: 1.395
C9:C10: 1.390
C10:C11: 1.391
C11:C12: 1.390
C12:C13: 1.391
C4-C14: 1.521
C14-C15: 1.521
C15-O16: 1.421
C13:C8: 1.394
C1-H17: 1.078
C1-H18: 1.077
C2-H19: 1.081
C4-H20: 1.092
C5-H21: 1.085
C6-H22: 1.085
C7-H23: 1.093
C7-H24: 1.091
C9-H25: 1.082
C10-H26: 1.081
C11-H27: 1.081
C12-H28: 1.081
C13-H29: 1.083
C14-H30: 1.091
C14-H31: 1.093
C15-H32: 1.089
C15-H33: 1.090
O16-H34: 0.959

angle: value (degrees)
C1-C2-O3: 128.4
C2-O3-C4: 117.1
O3-C4-C5: 110.3
O3-C4-C14: 106.3
C5-C4-C14: 111.5
C4-C5-C6: 126.9
C5-C6-C7: 126.9
C6-C7-C8: 113.1
C7-C8-C9: 121.0
C7-C8-C13: 120.4
C9-C8-C13: 118.6
C8-C9-C10: 120.7
C9-C10-C11: 120.2
C10-C11-C12: 119.5

**C#CCC[C@H](CN)C(=C)C**

bond: length (Å)
C1#C2: 1.206
C2-C3: 1.462
C3-C4: 1.531
C4-C5: 1.530
C5-C6: 1.535
C6-N7: 1.456
C5-C8: 1.509
C8=C9: 1.336
C8-C10: 1.503
C1-H11: 1.061
C3-H12: 1.091
C3-H13: 1.092
C4-H14: 1.092
C4-H15: 1.092
C5-H16: 1.094
C6-H17: 1.091
C6-H18: 1.092
N7-H19: 1.012
N7-H20: 1.013
C9-H21: 1.082
C9-H22: 1.082
C10-H23: 1.091
C10-H24: 1.088
C10-H25: 1.091

angle: value (degrees)
C1-C2-C3: 178.4
C2-C3-C4: 112.3
C3-C4-C5: 113.4
C4-C5-C6: 109.8
C4-C5-C8: 112.2
C6-C5-C8: 111.7
C5-C6-N7: 116.0
C5-C8-C9: 120.9
C5-C8-C10: 117.9
C9-C8-C10: 121.2

**CN(/C=C/C(=O)O)CS**

bond: length (Å)
C1-N2: 1.447
N2-C3: 1.359
C3=C4: 1.350
C4-C5: 1.457
C5=O6: 1.211
C5-O7: 1.355
N2-C8: 1.434
C8-S9: 1.831
C1-H10: 1.092
C1-H11: 1.088
C1-H12: 1.087
C3-H13: 1.084
C4-H14: 1.078
O7-H15: 0.965
C8-H16: 1.086
C8-H17: 1.088
S9-H18: 1.338

angle: value (degrees)
C1-N2-C3: 118.9
C1-N2-C8: 117.6
C3-N2-C8: 118.1
N2-C3-C4: 126.8
C3-C4-C5: 117.9
C4-C5-O6: 126.8
C4-C5-O7: 111.7
O6-C5-O7: 121.6
N2-C8-S9: 115.4